Conformers (calculated, gas phase, atoms numbered as in the SMILES, hydrogens last, from a machine-learned potential, ±0.4 kJ/mol):

**CN(C)C1CCN(N(C)C)CC1**

conformer: shape, relative energy (kJ/mol)
1: C1-N2-C4-C5 -178°; C6-N7-N8-C9 83°; N2 on C4 equatorial; N8 on N7 equatorial, 0.00
2: C1-N2-C4-C5 -60°; C6-N7-N8-C9 177°; N2 on C4 equatorial; N8 on N7 equatorial, 15.87
3: C1-N2-C4-C5 163°; C6-N7-N8-C9 160°; N2 on C4 equatorial; N8 on N7 equatorial, 16.91
4: C1-N2-C4-C5 -163°; C6-N7-N8-C9 65°; N2 on C4 equatorial; N8 on N7 axial, 20.43
5: C1-N2-C4-C5 179°; C6-N7-N8-C9 82°, 22.75

**CN(C)C1CCN(O)CC1**

1: C1-N2-C4-C5 -180°; C6-N7-O8-H22 121°; N2 on C4 equatorial; O8 on N7 equatorial, 0.00
2: C1-N2-C4-C5 -71°; C6-N7-O8-H22 121°; N2 on C4 equatorial; O8 on N7 equatorial, 1.44
3: C1-N2-C4-C5 179°; C6-N7-O8-H22 121°; N2 on C4 axial; O8 on N7 equatorial, 3.07
4: C1-N2-C4-C5 -59°; C6-N7-O8-H22 121°; N2 on C4 equatorial; O8 on N7 axial, 5.79
5: C1-N2-C4-C5 -163°; C6-N7-O8-H22 122°; N2 on C4 equatorial; O8 on N7 axial, 6.08

**CN(C)C1CCNCC1**

1: C1-N2-C4-C5 -58°; N2 on C4 equatorial, 0.00
2: C1-N2-C4-C5 71°; N2 on C4 equatorial, 0.30
3: C1-N2-C4-C5 -179°; N2 on C4 axial, 6.25
4: C1-N2-C4-C5 -76°; N2 on C4 axial, 23.61
5: C1-N2-C4-C5 178°, 25.21

**CN(C)N1CCC(C(=O)O)CC1**

1: C1-N2-N4-C5 -83°; C6-C7-C8-O9 -116°; C7-C8-O10-H24 -179°; N2 on N4 equatorial; C8 on C7 equatorial, 0.00
2: C1-N2-N4-C5 82°; C6-C7-C8-O9 117°; C7-C8-O10-H24 180°; N2 on N4 equatorial; C8 on C7 equatorial, 2.94
3: C1-N2-N4-C5 -159°; C6-C7-C8-O9 -111°; C7-C8-O10-H24 -178°; N2 on N4 equatorial; C8 on C7 equatorial, 16.36
4: C1-N2-N4-C5 151°; C6-C7-C8-O9 106°; C7-C8-O10-H24 5°, 17.46
5: C1-N2-N4-C5 157°; C6-C7-C8-O9 130°; C7-C8-O10-H24 -5°, 21.09

**CN(C)N1CCC(C=O)CC1**

1: C1-N2-N4-C5 -82°; C6-C7-C8-O9 -2°; N2 on N4 equatorial; C8 on C7 equatorial, 0.00
2: C1-N2-N4-C5 43°; C6-C7-C8-O9 7°; N2 on N4 equatorial; C8 on C7 axial, 1.01
3: C1-N2-N4-C5 -83°; C6-C7-C8-O9 121°; N2 on N4 equatorial; C8 on C7 equatorial, 1.31
4: C1-N2-N4-C5 -84°; C6-C7-C8-O9 125°; N2 on N4 equatorial; C8 on C7 equatorial, 16.74

**CN(C)N1CCC(CO)CC1**

1: C1-N2-N4-C5 -151°; C6-C7-C8-O9 -175°; C7-C8-O9-H25 -178°; N2 on N4 equatorial; C8 on C7 equatorial, 0.00
2: C1-N2-N4-C5 -151°; C6-C7-C8-O9 -62°; C7-C8-O9-H25 68°; N2 on N4 equatorial; C8 on C7 equatorial, 0.58
3: C1-N2-N4-C5 -152°; C6-C7-C8-O9 60°; C7-C8-O9-H25 66°; N2 on N4 equatorial; C8 on C7 equatorial, 2.95
4: C1-N2-N4-C5 -152°; C6-C7-C8-O9 -64°; C7-C8-O9-H25 179°; N2 on N4 equatorial; C8 on C7 axial, 13.58
5: C1-N2-N4-C5 -83°; C6-C7-C8-O9 64°; C7-C8-O9-H25 -67°; N2 on N4 equatorial; C8 on C7 equatorial, 19.01